## Reaction enthalpies from bond strengths (computed, gas phase, 298.15 K, bond dissociation enthalpies in kcal/mol, machine-learned potential, ±0.5 kcal/mol)

CCCN(C)C(=O)CCl + water, O -> ethanol, CCO + CN(C)C(=O)CCl; broken C-C in CCCN(C)C(=O)CCl 82.1, O-H in water, O 118.6; formed C-O in ethanol, CCO 93.9, C-H in CN(C)C(=O)CCl 92.9; ΔH 200.7 - 186.8 = 13.9 kcal/mol

CCOC(F)(F)F + hydrogen peroxide, OO -> water, O + CC(O)OC(F)(F)F; broken H-C in CCOC(F)(F)F 98.8, O-O in hydrogen peroxide, OO 50.1; formed H-O in water, O 118.6, C-O in CC(O)OC(F)(F)F 101.0; ΔH 148.9 - 219.6 = -70.7 kcal/mol

CC(=O)OC1CCCC(C(N)=O)O1 + hydrogen sulfide, S -> methanethiol, CS + NC(=O)C1CCCC(OC=O)O1; broken C-C in CC(=O)OC1CCCC(C(N)=O)O1 96.0, S-H in hydrogen sulfide, S 90.9; formed C-S in methanethiol, CS 74.4, C-H in NC(=O)C1CCCC(OC=O)O1 100.1; ΔH 186.9 - 174.5 = 12.4 kcal/mol

OCCc1ccc(O)s1 + chlorine, ClCl -> hydrogen chloride, Cl + Oc1ccc(CC(O)Cl)s1; broken H-C in OCCc1ccc(O)s1 95.2, Cl-Cl in chlorine, ClCl 57.8; formed H-Cl in hydrogen chloride, Cl 103.0, C-Cl in Oc1ccc(CC(O)Cl)s1 83.5; ΔH 153.0 - 186.5 = -33.5 kcal/mol